Computed positions (bohr), molecules relaxed and distorted. Atoms in the order of the SMILES, hydrogens last

# CO/C(CC(C)(C)C)=N\CC(N)=O

0.0552 hartree higher:
Positions:
C1 3.945 1.678 3.820
O2 3.561 1.299 1.158
C3 1.206 1.385 0.047
C4 -1.047 1.210 1.681
C5 -2.289 -1.474 1.764
C6 -0.440 -3.445 2.878
C7 -4.629 -1.383 3.699
C8 -3.076 -2.418 -0.710
N9 0.953 1.759 -2.294
C10 3.326 1.898 -3.902
C11 2.810 1.985 -6.547
N12 0.349 1.724 -7.336
O13 4.446 2.265 -8.035
H14 3.013 0.131 4.822
H15 5.814 1.604 4.055
H16 3.146 3.468 4.429
H17 -0.844 1.853 3.553
H18 -2.696 2.319 0.910
H19 1.357 -3.366 1.568
H20 0.286 -2.894 4.771
H21 -1.105 -5.331 2.745
H22 -5.993 0.026 3.064
H23 -3.854 -0.778 5.483
H24 -5.532 -3.220 3.848
H25 -4.132 -4.098 -0.680
H26 -4.611 -1.041 -1.403
H27 -1.647 -2.433 -1.990
H28 4.587 3.521 -3.200
H29 4.457 0.316 -3.430
H30 -0.173 2.059 -9.006
H31 -0.958 1.714 -5.918

Relaxed:
Positions:
C1 3.828 1.639 3.806
O2 3.512 1.348 1.153
C3 1.170 1.462 0.098
C4 -1.159 1.216 1.707
C5 -2.277 -1.482 1.836
C6 -0.337 -3.381 2.812
C7 -4.517 -1.390 3.653
C8 -3.209 -2.319 -0.763
N9 0.973 1.682 -2.281
C10 3.288 1.825 -3.748
C11 2.785 1.949 -6.568
N12 0.327 1.792 -7.240
O13 4.519 2.149 -8.067
H14 2.924 0.119 4.852
H15 5.854 1.562 4.120
H16 3.111 3.458 4.446
H17 -0.797 1.875 3.627
H18 -2.580 2.462 0.889
H19 1.353 -3.413 1.630
H20 0.223 -2.955 4.748
H21 -1.147 -5.276 2.807
H22 -5.954 -0.071 2.985
H23 -3.924 -0.796 5.538
H24 -5.388 -3.252 3.817
H25 -4.105 -4.169 -0.619
H26 -4.597 -0.986 -1.505
H27 -1.666 -2.440 -2.117
H28 4.398 3.492 -3.252
H29 4.510 0.197 -3.419
H30 -0.129 1.952 -9.069
H31 -0.989 1.751 -5.873

# CC#C[C@H](Cl)CCO

0.0288 hartree higher:
Positions:
C1 0.221 4.072 5.903
C2 0.307 2.074 3.942
C3 0.377 0.643 2.152
C4 0.358 -1.409 0.069
Cl5 3.504 -2.935 0.282
C6 0.036 -0.300 -2.414
C7 -0.197 -2.133 -4.395
O8 -2.340 -3.697 -3.900
H9 -1.428 3.624 6.944
H10 1.972 4.185 6.862
H11 -0.098 5.898 5.016
H12 -1.061 -2.776 0.475
H13 1.606 1.277 -2.766
H14 -1.744 0.784 -2.306
H15 1.602 -3.281 -4.571
H16 -0.458 -1.171 -6.329
H17 -2.349 -5.081 -4.952

Relaxed:
Positions:
C1 0.164 4.066 5.797
C2 0.254 2.146 3.821
C3 0.340 0.543 2.206
C4 0.403 -1.337 0.204
Cl5 3.397 -2.984 0.283
C6 -0.001 -0.166 -2.395
C7 -0.202 -2.110 -4.476
O8 -2.308 -3.681 -3.907
H9 -1.377 3.692 7.105
H10 1.923 4.079 6.863
H11 -0.112 5.935 4.986
H12 -1.003 -2.795 0.533
H13 1.536 1.145 -2.794
H14 -1.758 0.914 -2.309
H15 1.533 -3.221 -4.581
H16 -0.477 -1.148 -6.284
H17 -2.312 -5.080 -5.054